## Computed acidities (gas phase, 298.15 K, ±0.5 kcal/mol)

### OCCC=Cc1cccc(Br)c1

{"ion_formed": "[O-]CCC=Cc1cccc(Br)c1", "atom": "O", "deprotonation_enthalpy_kcal_per_mol": 365.6}

### O=[N+]([O-])CC1CCCC1

{"ion_formed": "O=[N+]([O-])[CH-]C1CCCC1", "atom": "C", "deprotonation_enthalpy_kcal_per_mol": 355.0}

### COC(=O)CCC(C)S

{"ion_formed": "COC(=O)CCC(C)[S-]", "atom": "S", "deprotonation_enthalpy_kcal_per_mol": 348.9}
{"ion_formed": "COC(=O)[CH-]CC(C)S", "atom": "C", "deprotonation_enthalpy_kcal_per_mol": 365.2}

### C=CC1CC(Cc2ccccc2)OC1=O

{"ion_formed": "C=C[C-]1CC(Cc2ccccc2)OC1=O", "atom": "C", "deprotonation_enthalpy_kcal_per_mol": 350.1}

### Cc1cc(NOC(C)C)cnc1[N+](=O)[O-]

{"ion_formed": "Cc1cc([N-]OC(C)C)cnc1[N+](=O)[O-]", "atom": "N", "deprotonation_enthalpy_kcal_per_mol": 330.4}

### CNC1NC(N)(C(F)F)CC1C

{"ion_formed": "CNC1[N-]C(N)(C(F)F)CC1C", "atom": "N", "deprotonation_enthalpy_kcal_per_mol": 372.6}
{"ion_formed": "C[N-]C1NC(N)(C(F)F)CC1C", "atom": "N", "deprotonation_enthalpy_kcal_per_mol": 376.3}
{"ion_formed": "CNC1NC([NH-])(C(F)F)CC1C", "atom": "N", "deprotonation_enthalpy_kcal_per_mol": 378.5}

### CSC1CCCC([N+](=O)[O-])N1

{"ion_formed": "CSC1CCC[C-]([N+](=O)[O-])N1", "atom": "C", "deprotonation_enthalpy_kcal_per_mol": 350.6}